Geometry (computed, gas phase, Å, at the energy minimum)

25
C8H14O2S
C -0.317 2.845 -0.623
C 3.860 -1.277 1.455
H -1.893 -0.042 2.124
H -0.023 2.471 -1.602
H 1.623 -1.443 -0.841
C -0.595 0.094 -0.186
O -1.428 -0.925 0.296
C -1.605 -0.313 -2.304
C 2.795 -1.291 0.891
H 0.873 -2.073 0.607
H -2.371 -1.735 1.875
H -2.302 0.508 -2.143
H 1.384 0.871 -0.024
H -0.851 3.784 -0.747
C -1.590 -1.001 1.704
C 0.794 0.080 0.435
H -2.082 -1.254 -2.040
O -0.417 -0.117 -1.542
H 0.561 3.015 -0.005
H 4.802 -1.273 1.945
H -1.287 -0.335 -3.341
H -0.673 -1.334 2.194
C 1.495 -1.264 0.225
S -1.471 1.696 0.150
H 0.717 0.309 1.497

Structure: C#CCCC(OC)(OC)SC

27
C12H11ClO3
C 0.711 0.886 0.684
H -0.702 0.140 -2.091
H 4.554 0.675 -1.958
C 2.791 0.820 -0.730
H 2.928 -3.036 -0.594
C 2.882 -1.958 -0.629
H -2.813 -0.779 -1.310
C 1.821 0.128 -0.002
C -2.804 0.254 0.624
C 3.801 0.141 -1.399
C -2.238 -0.106 -0.692
O -0.273 2.572 -0.703
C -0.247 1.412 -0.363
H 1.131 -1.812 0.595
H 2.754 1.900 -0.774
H -4.721 1.106 2.156
C -1.079 0.406 -1.111
C -4.635 0.029 2.048
Cl 5.090 -2.102 -2.174
O -2.257 0.952 1.446
C 1.877 -1.263 0.036
C 3.835 -1.247 -1.342
H -5.614 -0.435 2.012
H 0.172 0.236 1.370
H 1.097 1.744 1.231
H -4.050 -0.368 2.873
O -4.013 -0.294 0.798

Structure: COC(=O)/C=C\C(=O)Cc1ccc(Cl)cc1

35
C10H16F3N3O3
H -1.109 -1.439 -3.622
C -0.106 -1.806 -3.408
C -3.125 0.114 0.682
C -1.738 -1.315 -0.827
C 0.631 -0.028 1.287
H -0.104 -2.889 -3.519
O 2.852 2.309 2.422
H -1.724 -1.398 1.301
H 3.143 0.480 1.773
O -0.503 -1.995 -1.010
C 1.404 1.090 1.087
H 1.336 -1.800 -1.806
C -1.799 -0.622 0.534
H 1.864 -1.133 2.630
C 0.847 3.363 0.136
F 0.205 3.736 -0.954
H -2.546 -2.045 -0.903
N 0.628 1.981 0.383
H -3.206 0.569 1.667
C 0.336 -1.421 -2.013
F 0.428 4.126 1.141
N 2.747 1.325 1.379
H 0.190 -1.651 2.574
O 1.431 -2.310 1.049
H -1.876 -0.566 -1.611
C 1.023 -1.303 1.956
F 2.145 3.595 -0.034
H -3.960 -0.573 0.549
H 0.358 -0.334 -1.891
C -0.618 0.286 0.688
H 0.573 -1.379 -4.145
H 3.373 3.001 2.004
H -3.203 0.908 -0.059
N -0.630 1.504 0.180
H 0.734 -2.381 0.380

Structure: CCOC[C@H](C)c1nn(C(F)(F)F)c(NO)c1CO

24
C7H15NS
C -1.664 1.260 -1.134
H 2.476 0.506 2.326
H -1.540 1.543 1.022
H 1.636 -2.051 -0.258
H -0.747 -1.881 -0.926
C 1.183 -0.155 0.716
H 1.718 0.423 -0.046
H -0.851 -0.659 1.133
C 1.416 0.499 2.073
C -0.298 -0.133 0.350
C -0.889 1.291 0.188
H 0.890 -0.056 2.853
N -1.875 -0.168 -1.372
H -2.619 1.780 -1.107
H -0.098 2.041 0.149
H -1.511 -0.133 -3.687
H 0.172 -0.583 -1.720
S -2.500 -0.589 -2.879
C -0.620 -0.803 -0.984
H 2.790 -1.581 0.987
C 1.734 -1.576 0.718
H 1.201 -2.190 1.447
H -1.060 1.692 -1.944
H 1.058 1.528 2.096

Structure: CC(C)[C@H]1CCN(S)C1

24
C10H11BrO2
H -3.557 -0.884 2.438
H 4.032 -0.498 -0.486
C -1.920 -0.447 -0.495
O 1.303 -1.784 -1.382
C 3.332 -1.273 -0.187
H -1.509 0.211 3.286
H -2.020 -0.651 -1.553
H 3.257 -1.254 0.899
H 0.584 2.609 -0.183
C 0.296 0.629 -0.991
H 0.132 0.168 -1.963
C -1.627 0.030 2.227
H -0.709 2.479 -1.399
H 0.277 0.882 1.714
Br 1.504 2.758 -2.483
O 1.601 0.273 -0.518
C 0.279 2.136 -1.112
H -3.812 -1.316 0.016
C -0.769 0.177 -0.024
C -0.625 0.413 1.343
C -2.924 -0.825 0.389
C -2.779 -0.586 1.750
C 1.981 -1.000 -0.773
H 3.676 -2.247 -0.514

Structure: CC(=O)O[C@H](CBr)c1ccccc1

18
C4H10O2S2
H -0.492 -1.393 -2.266
H 1.017 2.288 -0.171
C -0.960 0.171 2.159
H 2.678 0.132 1.293
C 0.083 0.128 0.024
H 1.429 -1.452 -0.408
C -1.223 -0.724 -1.810
H -1.340 1.173 1.966
S -0.245 1.904 -0.403
C 1.382 -0.380 -0.599
H -1.176 0.252 -2.293
H -2.215 -1.144 -1.937
H 1.372 -0.207 -1.672
H -0.647 0.089 3.195
S 2.881 0.421 0.004
O 0.208 -0.076 1.384
O -1.021 -0.617 -0.408
H -1.730 -0.565 1.942

Structure: COC(S)(CS)OC